**Isomers, computed (gas phase, 298.15 K)**

C8H8O (±0.19 kcal/mol):

| isomer | relative enthalpy (kcal/mol) |
| --- | --- |
| C#C/C(=C\C=C)C(C)=O | 0.0 |
| C#C/C(=C/C=C)C(C)=O | 2.9 |

C9H16O3 (±0.2 kcal/mol):

| isomer | relative enthalpy (kcal/mol) |
| --- | --- |
| CC(=O)O[C@@H]1CC[C@@H](CCO)C1 | 0.3 |
| CC(=O)O[C@@H]1CC[C@H](CCO)C1 | 0.0 |

C19H35N3OS (±0.3 kcal/mol):

| isomer | relative enthalpy (kcal/mol) |
| --- | --- |
| CO[C@@H]1CCCNC[C@@H](/N=C\[C@@]23C[C@@H]2CCCSC[C@H]3N(C)C)C1 | 8.0 |
| CO[C@@H]1CCCNC[C@@H](/N=C\[C@@]23C[C@H]2CCCSC[C@@H]3N(C)C)C1 | 6.4 |
| CO[C@@H]1CCCNC[C@@H](/N=C/[C@]23C[C@@H]2CCCSC[C@@H]3N(C)C)C1 | 0.0 |
| CO[C@@H]1CCCNC[C@H](/N=C/[C@@]23C[C@H]2CCCSC[C@@H]3N(C)C)C1 | 0.4 |

C7H11ClO2 (±0.5 kcal/mol):

| isomer | relative enthalpy (kcal/mol) |
| --- | --- |
| O=C(O)C1(Cl)CCCCC1 | 0.0 |
| C=CCC[C@@H](Cl)C(=O)OC | 32.5 |
| CCCC(=O)C(=O)CCCl | 26.1 |
| C=C(C)[C@@H](Cl)CCC(=O)O | 14.6 |
| COC(=O)C[C@@H](Cl)C1CC1 | 34.1 |
| CC(C)[C@@H]1C[C@@H](Cl)C(=O)O1 | 11.3 |

C6H11NO3 (±0.2 kcal/mol):

| isomer | relative enthalpy (kcal/mol) |
| --- | --- |
| COC(=O)C[C@@H](N)[C@@H]1CO1 | 0.0 |
| COC(=O)C[C@@H](N)[C@H]1CO1 | 0.3 |

C12H12F3N (±0.3 kcal/mol):

| isomer | relative enthalpy (kcal/mol) |
| --- | --- |
| C=CCC/N=C/c1ccc(C(F)(F)F)cc1 | 0.0 |
| C=CCC/N=C\c1ccc(C(F)(F)F)cc1 | 6.1 |

C15H21N2O2P (±0.9 kcal/mol):

| isomer | relative enthalpy (kcal/mol) |
| --- | --- |
| CCC[C@@H](C)[P@](CC(=O)OC)c1ccc2[nH]cnc2c1 | 0.0 |
| CCOc1cccc2cc(P(C)C)c(OC)c(NN)c12 | 48.4 |
| CP(C)[C@@H]1CNC[C@H](COc2cnc3ccoc3c2)C1 | 36.2 |

C9H10BNO5S (±0.7 kcal/mol):

| isomer | relative enthalpy (kcal/mol) |
| --- | --- |
| O=[N+]([O-])c1ccc(CC(=S)OCB(O)O)cc1 | 16.7 |
| O=[N+]([O-])c1ccc(COC(=S)CB(O)O)cc1 | 13.8 |
| O=C(Cc1ccc([N+](=O)[O-])cc1)SCB(O)O | 0.0 |